Bond dissociation enthalpy by substituent, computed (gas phase, 298.15 K, machine-learned potential, ±0.5 kcal/mol):

substituent,molecule,product,bond dissociation enthalpy (kcal/mol)
amino,NC=C=CCc1ccc(N)cc1,[CH]=C=CN + [CH2]c1ccc(N)cc1,61.4
methylsulfonyl,CS(=O)(=O)C=C=CCc1ccc(N)cc1,[CH]=C=CS(C)(=O)=O + [CH2]c1ccc(N)cc1,71.3
H,C=C=CCc1ccc(N)cc1,[CH]=C=C + [CH2]c1ccc(N)cc1,66.3
acetyl,CC(=O)C=C=CCc1ccc(N)cc1,[CH]=C=CC(C)=O + [CH2]c1ccc(N)cc1,65.7
4-fluorophenyl,Nc1ccc(CC=C=Cc2ccc(F)cc2)cc1,[CH2]c1ccc(N)cc1 + [CH]=C=Cc1ccc(F)cc1,61.0
isopropyl,CC(C)C=C=CCc1ccc(N)cc1,[CH]=C=CC(C)C + [CH2]c1ccc(N)cc1,67.7

substituent,molecule,product,bond dissociation enthalpy (kcal/mol)
phenyl,FC(F)(F)COc1cccc(-c2ccccc2)c1,FC(F)(F)[CH]Oc1cccc(-c2ccccc2)c1 + [H],97.1
hydroxy,Oc1cccc(OCC(F)(F)F)c1,Oc1cccc(O[CH]C(F)(F)F)c1 + [H],97.4
isopropyl,CC(C)c1cccc(OCC(F)(F)F)c1,CC(C)c1cccc(O[CH]C(F)(F)F)c1 + [H],97.0
mercapto,FC(F)(F)COc1cccc(S)c1,FC(F)(F)[CH]Oc1cccc(S)c1 + [H],97.4
fluoro,Fc1cccc(OCC(F)(F)F)c1,Fc1cccc(O[CH]C(F)(F)F)c1 + [H],97.6
acetoxy,CC(=O)Oc1cccc(OCC(F)(F)F)c1,CC(=O)Oc1cccc(O[CH]C(F)(F)F)c1 + [H],97.2
carbamoyl,NC(=O)c1cccc(OCC(F)(F)F)c1,NC(=O)c1cccc(O[CH]C(F)(F)F)c1 + [H],97.9
H,FC(F)(F)COc1ccccc1,FC(F)(F)[CH]Oc1ccccc1 + [H],97.1
nitro,O=[N+]([O-])c1cccc(OCC(F)(F)F)c1,O=[N+]([O-])c1cccc(O[CH]C(F)(F)F)c1 + [H],98.3
vinyl,C=Cc1cccc(OCC(F)(F)F)c1,C=Cc1cccc(O[CH]C(F)(F)F)c1 + [H],97.1
ethynyl,C#Cc1cccc(OCC(F)(F)F)c1,C#Cc1cccc(O[CH]C(F)(F)F)c1 + [H],97.5
ethyl,CCc1cccc(OCC(F)(F)F)c1,CCc1cccc(O[CH]C(F)(F)F)c1 + [H],97.1

substituent,molecule,product,bond dissociation enthalpy (kcal/mol)
amino,CC(=O)OCCCCCN,CC(=O)OCCC[CH]CN + [H],99.2
trifluoromethyl,CC(=O)OCCCCCC(F)(F)F,CC(=O)OCCC[CH]CC(F)(F)F + [H],98.3
acetyl,CC(=O)CCCCCOC(C)=O,CC(=O)C[CH]CCCOC(C)=O + [H],98.1
methylsulfonyl,CC(=O)OCCCCCS(C)(=O)=O,CC(=O)OCCC[CH]CS(C)(=O)=O + [H],97.4
ethyl,CCCCCCCOC(C)=O,CCC[CH]CCCOC(C)=O + [H],99.0
tert-butyl,CC(=O)OCCCCCC(C)(C)C,CC(=O)OCCC[CH]CC(C)(C)C + [H],97.8
methyl,CCCCCCOC(C)=O,CC[CH]CCCOC(C)=O + [H],99.0
carboxy,CC(=O)OCCCCCC(=O)O,CC(=O)OCCC[CH]CC(=O)O + [H],99.2
aminomethyl,CC(=O)OCCCCCCN,CC(=O)OCCC[CH]CCN + [H],97.8
hydroxy,CC(=O)OCCCCCO,CC(=O)OCCC[CH]CO + [H],98.4
acetamido,CC(=O)NCCCCCOC(C)=O,CC(=O)NC[CH]CCCOC(C)=O + [H],97.3
benzyl,CC(=O)OCCCCCCc1ccccc1,CC(=O)OCCC[CH]CCc1ccccc1 + [H],97.0